# Calculated isomers of C9H13N3O (isolated molecules, 298.15 K, ±0.6 kcal/mol)

isomer: enthalpy above the lowest of these (kcal/mol)
C=C[C@H](CC#N)N/C=C/NC(C)=O: 0.0
Cn1ccc(C[C@H]2C[C@@H]2/C=N\O)n1: 42.9